Electron affinities of radicals (computed, gas phase, 298.15 K, machine-learned potential, ±2 kJ/mol)

radical: anion | electron affinity (kJ/mol)
CC(C)(C)C1CC[N]CC1: CC(C)(C)C1CC[N-]CC1 | 81
COC1[CH]C(=O)N(c2ccccc2)C1: COC1[CH-]C(=O)N(c2ccccc2)C1 | 219